# Car of single atoms of Be and O, Be13O13, calculated

Start (Å):
O -5.27 -0.02 -0.01
Be -3.72 -0.11 0.07
O -2.19 0.09 0.01
Be -0.61 0.01 -0.05
O 0.87 0.01 0.10
Be 2.49 0.03 -0.01
O 4.03 0.08 -0.11
Be 5.29 0.30 0.08
O 5.30 1.79 0.03
Be 4.00 2.09 -0.01
O 2.60 2.31 -0.01
Be 1.87 3.70 -0.07
O 0.62 4.25 -0.04
Be -0.80 4.21 -0.01
O -2.23 3.94 -0.08
Be -3.03 2.57 0.06
O -4.32 2.11 0.00
Be -5.33 1.51 0.09
O -1.67 -1.67 -0.00
Be -4.58 -1.60 -0.06
O -3.88 -2.86 0.08
Be -2.38 -2.91 0.03
O 4.62 -1.64 -0.07
Be 1.67 -1.50 0.00
O 2.39 -2.88 -0.02
Be 3.86 -2.88 -0.07

Relaxed: Be13O13
Energy released: 27.5 eV, ±2%


# Cube of single atoms of C, Cl and Mg, C2Cl10Mg6

Start (Å):
Mg (0.02, 0.01, -0.03); Mg (2.22, -0.03, -0.04); Mg (4.65, -0.01, 0.08); C (4.79, 2.09, 0.03); Mg (4.84, 4.39, -0.01); Cl (0.77, 4.85, -0.05); Cl (-0.02, 3.36, 0.06); Cl (0.05, -0.02, 3.47); C (3.29, 0.01, 4.94); Cl (4.86, 0.76, 4.82); Mg (4.77, 3.04, 4.88); Cl (4.27, 4.81, 4.90); Cl (1.99, 4.89, 4.94); Cl (-0.01, 4.54, 4.89); Cl (0.13, 2.39, 4.89); Cl (4.82, 0.13, 2.49); Mg (4.83, 4.73, 2.45); Cl (0.12, 4.83, 2.44)

Relaxed: C2Cl8Mg6 and Cl2
Energy released: 662 kcal/mol, ±2%

Relaxed positions (Å):
Mg -0.85 3.92 0.69
Mg 1.78 2.82 -0.73
Mg 4.75 1.60 0.61
C 3.66 3.15 0.03
Mg 4.76 4.35 -1.19
Cl 0.27 4.42 -1.47
Cl 0.20 1.65 0.55
Cl 2.20 0.12 3.32
C 4.86 0.14 5.99
Cl 5.09 -0.36 7.56
Mg 4.53 1.00 4.23
Cl 4.17 3.29 3.83
Cl 1.14 4.53 5.97
Cl -0.62 3.78 5.42
Cl 0.94 1.44 4.15
Cl 5.52 0.13 2.21
Mg 3.04 3.93 1.83
Cl 0.97 4.88 2.17

Heated to 2200 K, 1.5 ps at each temperature: CCl8Mg6, CCl and Cl


# Spider of single atoms of B and N, B22N16

Start (Å):
B (0.93, 1.19, 0.05); B (-0.34, 1.34, 0.02); B (-1.31, 0.58, 0.05); B (-1.35, -0.53, -0.07); B (-0.29, -1.38, -0.10); B (0.94, -1.14, -0.10); N (2.51, 1.08, 0.66); N (3.75, 1.59, 1.10); N (4.56, 1.79, 0.21); N (5.24, 2.37, -0.94); B (0.98, 2.71, 0.70); B (1.59, 3.64, 1.09); B (1.86, 4.53, 0.08); B (2.12, 5.34, -0.98); N (-1.04, 2.49, 0.68); N (-1.52, 3.64, 1.15); N (-1.89, 4.44, 0.11); N (-2.15, 5.32, -0.92); B (-2.58, 1.06, 0.69); B (-3.64, 1.50, 1.17); B (-4.49, 1.89, 0.13); B (-5.35, 2.16, -1.01); N (-2.60, -1.02, 0.75); N (-3.69, -1.51, 1.08); N (-4.53, -2.01, 0.16); N (-5.33, -2.26, -1.04); B (-1.10, -2.60, 0.71); B (-1.52, -3.70, 1.12); B (-1.90, -4.58, 0.15); B (-2.16, -5.36, -0.99); N (1.05, -2.55, 0.62); N (1.42, -3.64, 1.15); N (1.89, -4.51, 0.10); N (2.32, -5.38, -1.03); B (2.51, -0.99, 0.67); B (3.62, -1.50, 1.19); B (4.44, -1.89, 0.18); B (5.32, -2.16, -0.99)

Relaxed: B22N14 and N2
Energy released: 6641 kJ/mol, ±2%

Relaxed positions (Å):
B 1.21 1.42 0.16
B -0.22 1.04 0.97
B -1.66 0.23 0.58
B -1.20 -1.20 -0.26
B -0.73 -2.52 1.04
B 0.53 -1.34 -0.31
N 2.02 0.76 -0.80
N 3.19 1.35 -1.40
N 3.17 2.59 -1.37
N 3.25 3.72 -1.39
B 1.02 2.81 1.13
B 1.41 4.38 1.08
B 1.86 5.84 0.92
B 2.26 7.31 0.78
N 0.10 2.05 1.95
N -0.64 2.35 3.11
N -0.23 3.40 3.64
N 0.04 4.33 4.22
B -3.08 0.06 1.59
B -4.25 1.07 1.63
B -4.28 2.12 0.54
B -3.02 1.27 0.39
N -2.06 -1.68 -1.40
N -2.68 -1.95 -2.28
N -4.23 -3.71 -4.79
N -5.05 -3.79 -5.52
B -2.06 -1.29 1.29
B -2.34 -2.79 1.60
B -1.47 -4.06 1.47
B -0.74 -5.41 1.65
N 0.66 -2.14 0.83
N 1.85 -2.59 1.43
N 1.65 -3.04 2.58
N 1.60 -3.48 3.62
B 1.79 -0.60 -1.18
B 2.73 -1.36 -2.28
B 3.53 -2.19 -3.30
B 4.32 -3.01 -4.33

Heated to 2200 K, 1.5 ps at each temperature: B22N8 and 4 N2


# Wheel of single atoms of C, C27

Start (Å):
C 4.97 -0.06 0.02
C 4.43 1.65 0.12
C 3.64 2.98 0.01
C 2.46 4.25 -0.06
C 0.80 4.63 0.07
C -0.77 4.65 -0.04
C -2.51 4.14 -0.03
C -3.55 3.08 0.03
C -4.48 1.58 -0.02
C -4.92 0.04 0.10
C -4.48 -1.66 0.03
C -3.64 -3.05 -0.01
C -2.33 -4.14 -0.00
C -0.84 -4.61 0.13
C 0.79 -4.68 -0.03
C 2.36 -4.19 0.20
C 3.58 -3.01 -0.03
C 4.45 -1.64 0.05
C -3.26 0.00 0.01
C -1.70 -0.07 -0.00
C -0.03 0.03 -0.03
C 1.64 -0.02 -0.00
C 3.15 -0.07 0.09
C -0.09 -3.26 -0.04
C 0.02 -1.65 0.06
C 0.03 1.54 -0.12
C 0.00 3.15 0.02

Relaxed: C27
Energy released: 5816 kJ/mol, ±2%